# Acidities of NCCC=CC(=O)CCO (computed, gas phase, 298.15 K, ±0.5 kcal/mol)

ion formed: atom | deprotonation enthalpy (kcal/mol)
- NCCC=CC(=O)[CH-]CO: C | 353.2
- NCCC=CC(=O)CC[O-]: O | 362.0